Computed geometry and vibrations (isolated molecules, Å, at the energy minimum)

O=C(Oc1ccc(OC(F)(F)F)c(NO)c1)[C@H]1C[C@H]2SCCC[C@@H]21, C15H16F3NO4S

40
O=C(Oc1ccc(OC(F)(F)F)c(NO)c1)[C@H]1C[C@H]2SCCC[C@@H]21
O 2.834 1.003 -4.673
C -2.326 -1.164 2.051
C 1.027 0.302 -3.283
C -3.712 -0.719 2.546
C 0.882 0.441 1.290
N 0.225 0.294 -4.435
O 1.326 1.550 1.190
F 3.752 0.601 -6.581
H 3.402 0.194 -0.211
H 4.282 0.819 -2.469
O 0.875 -0.471 0.273
H 0.506 1.028 -5.073
O -1.140 0.521 -4.122
C 2.755 0.218 -1.073
C 0.535 -0.029 -2.025
H -2.053 -2.121 2.504
F 2.882 -1.059 -5.518
H 0.085 1.774 3.512
C -1.266 0.109 3.982
H -1.149 -0.868 4.462
C 3.535 0.091 -5.383
H 0.567 -1.148 2.677
H -0.513 -0.240 -1.887
H 0.878 0.556 4.548
H -3.562 -1.355 4.612
C -3.801 -0.448 4.052
C 3.243 0.564 -2.327
C 0.203 -0.138 2.488
C -1.351 -0.097 2.473
H -4.003 0.188 2.010
S -2.724 0.886 4.675
H -1.576 -0.247 -4.499
F 4.713 -0.189 -4.825
C 1.406 -0.070 -0.949
H -2.346 -1.306 0.969
C 0.130 0.720 3.778
C 2.385 0.591 -3.410
H -4.815 -0.155 4.318
H -4.450 -1.486 2.303
H -1.638 0.861 2.030

Frequencies (harmonic, cm-1): 6, 17, 22, 33, 37, 66, 69, 95, 103, 108, 167, 177, 200, 222, 231, 260, 273, 309, 311, 343, 353, 362, 378, 383, 414, 436, 450, 463, 472, 529, 557, 565, 586, 604, 630, 640, 665, 682, 695, 722, 729, 744, 797, 817, 829, 847, 850, 855, 873, 895, 920, 933, 956, 966, 976, 990, 1008, 1021, 1048, 1051, 1071, 1099, 1107, 1132, 1153, 1160, 1176, 1190, 1199, 1212, 1218, 1220, 1242, 1247, 1258, 1279, 1281, 1296, 1298, 1314, 1318, 1327, 1331, 1353, 1376, 1385, 1399, 1430, 1466, 1468, 1484, 1491, 1499, 1504, 1541, 1651, 1667, 1815, 3016, 3024, 3033, 3034, 3037, 3077, 3084, 3086, 3090, 3109, 3152, 3217, 3231, 3236, 3528, 3823
Zero-point energy: 797 kJ/mol
Entropy at 298.15 K (vibrations below 60 cm^-1 counted as 60): 650.2 J/(mol K)
Rotational constants (GHz): 0.608, 0.075, 0.070

O=C(Oc1ccc(OC(F)(F)F)c(NO)c1)[C@H]1C[C@@H]2SCCC[C@H]21, C15H16F3NO4S

40
O=C(Oc1ccc(OC(F)(F)F)c(NO)c1)[C@H]1C[C@@H]2SCCC[C@H]21
C -2.362 -1.578 -0.591
H -1.706 -3.253 -1.752
H 1.554 -0.084 0.607
H 0.072 -2.459 -5.279
C 1.797 1.645 1.858
C -0.947 1.382 2.381
H -1.754 -0.397 -2.758
O 3.613 1.224 0.457
H 3.442 2.766 1.667
O -0.957 -0.580 0.988
C -2.170 -1.405 -2.705
S -2.074 -2.126 -4.343
F 3.015 4.561 4.760
C -0.226 2.422 2.954
C -0.280 0.499 1.548
C 2.230 3.532 4.501
C 1.072 0.612 1.273
H 0.004 -0.941 -4.389
N 3.182 1.788 1.685
H 0.617 -2.649 -1.000
C -3.376 -1.371 -1.751
O -2.022 0.812 -0.440
H -4.010 -2.249 -1.856
O 1.866 3.615 3.202
C 0.091 -2.098 -1.781
C 0.457 -2.669 -3.162
H -3.971 -0.463 -1.734
H -0.706 3.147 3.592
C -1.810 -0.299 -0.041
H 0.228 -3.737 -3.173
H -2.004 1.269 2.561
C 1.128 2.535 2.697
H -2.644 -2.231 0.231
H 4.302 0.614 0.733
H 0.401 -1.051 -1.714
H 1.533 -2.569 -3.323
C -1.407 -2.207 -1.656
F 1.183 3.584 5.324
C -0.253 -2.002 -4.345
F 2.889 2.410 4.773

Frequencies (harmonic, cm-1): 7, 19, 31, 32, 40, 68, 72, 97, 102, 109, 173, 178, 202, 224, 230, 263, 275, 298, 323, 336, 351, 355, 382, 392, 415, 446, 453, 465, 504, 528, 561, 572, 590, 605, 627, 640, 665, 680, 683, 724, 737, 759, 798, 804, 839, 850, 852, 864, 870, 897, 912, 931, 939, 956, 980, 994, 1001, 1023, 1045, 1049, 1052, 1093, 1125, 1128, 1142, 1163, 1178, 1188, 1191, 1207, 1212, 1221, 1244, 1257, 1259, 1280, 1282, 1298, 1301, 1314, 1318, 1324, 1327, 1355, 1376, 1386, 1400, 1422, 1465, 1468, 1482, 1485, 1490, 1500, 1541, 1652, 1667, 1810, 3020, 3032, 3038, 3041, 3054, 3076, 3082, 3084, 3109, 3111, 3155, 3216, 3229, 3234, 3529, 3822
Zero-point energy: 797 kJ/mol
Entropy at 298.15 K (vibrations below 60 cm^-1 counted as 60): 647.6 J/(mol K)
Rotational constants (GHz): 0.571, 0.085, 0.078